Geometry (calculated, gas phase, Å, at the energy minimum):

CSc1ccnc(CCO)n1, C7H10N2OS

Rotational constants (GHz): 2.195, 0.524, 0.431

21
CSc1ccnc(CCO)n1
S 2.8362 -1.2581 1.3142
C -1.2538 1.3728 -0.1389
C -2.2704 1.5616 -1.2528
N -1.0089 -0.9125 -0.9397
C 2.9556 0.3754 2.0530
H -1.7693 1.4854 -2.2231
N 0.6537 0.0243 0.4809
H 2.9848 1.1376 1.2814
H 2.1148 0.5556 2.7147
C -0.3015 -2.0538 -0.9786
H -2.7017 2.5580 -1.1783
H 3.8853 0.3740 2.6165
H 1.4459 -3.1384 -0.3482
C 1.3344 -1.1146 0.4349
C 0.8868 -2.2158 -0.3074
H -0.5267 2.1857 -0.1430
H -1.7676 1.4110 0.8248
H -0.7184 -2.8552 -1.5739
C -0.4951 0.0777 -0.2130
O -3.3457 0.6499 -1.1700
H -2.9383 -0.2207 -1.2535

CSc1nccc(C2CCC2)n1, C9H12N2S

Rotational constants (GHz): 1.648, 0.479, 0.395

24
CSc1nccc(C2CCC2)n1
H 2.2379 3.9388 -1.0914
H 3.7706 3.8311 -0.1923
H -1.1413 -2.3726 3.2125
C -0.4407 -2.4111 1.0605
H -1.3079 -0.1479 2.0861
C 1.1207 1.2979 -0.4819
C -0.4932 -0.3055 -0.4789
H -1.4934 -0.5726 -2.3784
C -1.8946 -0.9419 1.6279
C 0.0268 0.9516 -2.4207
H -0.2750 -3.3697 0.5745
C 3.0061 3.2672 -0.7219
H -2.2876 -3.0549 2.0438
C -0.7386 -0.0342 -1.8255
C -1.2497 -1.3455 0.2775
N 0.9684 1.6342 -1.7626
H 0.5092 -1.9842 1.3765
H -2.9474 -0.6690 1.6180
H -1.9832 -1.8211 -0.3738
S 2.3235 2.1243 0.4852
H 3.4498 2.7284 -1.5528
C -1.4932 -2.3236 2.1854
H -0.1091 1.2141 -3.4622
N 0.4420 0.3661 0.1943